## Bond lengths and angles (calculated, gas phase, atoms numbered as in the SMILES, hydrogens last)

### Cc1c(/C=N\[C@]2(S)CN[C@H](NN)C2)noc1/C=C\c1cccnc1

bond,length (Å)
C1-C2,1.490
C2:C3,1.425
C3-C4,1.479
C4=N5,1.270
N5-C6,1.452
C6-S7,1.834
C6-C8,1.542
C8-N9,1.455
N9-C10,1.477
C10-N11,1.452
N11-N12,1.424
C10-C13,1.540
C3:N14,1.312
N14:O15,1.387
O15:C16,1.354
C16-C17,1.457
C17=C18,1.342
C18-C19,1.470
C19:C20,1.395
C20:C21,1.386
C21:C22,1.391
C22:N23,1.335
N23:C24,1.333
C16:C2,1.362
C24:C19,1.397
C13-C6,1.535

angle,value (degrees)
C1-C2-C3,127.5
C1-C2-C16,129.5
C3-C2-C16,103.0
C2-C3-C4,125.8
C2-C3-N14,112.3
C4-C3-N14,121.8
C3-C4-N5,130.5
C4-N5-C6,124.6
N5-C6-S7,115.8
N5-C6-C8,108.8
N5-C6-C13,112.2
S7-C6-C8,104.9
S7-C6-C13,112.8
C8-C6-C13,100.8

### Cc1c(CC[C@H](/C=N/O)n2cnnc2)ccc2ncoc12

bond,length (Å)
C1-C2,1.502
C2:C3,1.403
C3-C4,1.512
C4-C5,1.529
C5-C6,1.526
C6-C7,1.501
C7=N8,1.272
N8-O9,1.395
C6-N10,1.459
N10:C11,1.363
C11:N12,1.307
N12:N13,1.383
N13:C14,1.306
C3:C15,1.409
C15:C16,1.387
C16:C17,1.389
C17:N18,1.398
N18:C19,1.285
C19:O20,1.362
O20:C21,1.372
C21:C2,1.388
C14:N10,1.361
C21:C17,1.389

angle,value (degrees)
C1-C2-C3,124.3
C1-C2-C21,121.2
C3-C2-C21,114.5
C2-C3-C4,119.8
C2-C3-C15,120.6
C4-C3-C15,119.6
C3-C4-C5,115.0
C4-C5-C6,112.9
C5-C6-C7,114.1
C5-C6-N10,111.4
C7-C6-N10,109.0
C6-C7-N8,119.9
C7-N8-O9,110.7
C6-N10-C11,128.2

### Cc1c(CC[C@H](/C=N\O)n2cnnc2)ccc2ncoc12

bond,length (Å)
C1-C2,1.503
C2:C3,1.401
C3-C4,1.510
C4-C5,1.531
C5-C6,1.531
C6-C7,1.503
C7=N8,1.275
N8-O9,1.403
C6-N10,1.455
N10:C11,1.361
C11:N12,1.306
N12:N13,1.382
N13:C14,1.308
C3:C15,1.409
C15:C16,1.386
C16:C17,1.390
C17:N18,1.399
N18:C19,1.285
C19:O20,1.362
O20:C21,1.372
C21:C2,1.388
C14:N10,1.362
C21:C17,1.388

angle,value (degrees)
C1-C2-C3,124.6
C1-C2-C21,121.1
C3-C2-C21,114.3
C2-C3-C4,120.4
C2-C3-C15,120.9
C4-C3-C15,118.7
C3-C4-C5,113.6
C4-C5-C6,113.4
C5-C6-C7,110.9
C5-C6-N10,111.8
C7-C6-N10,110.3
C6-C7-N8,125.5
C7-N8-O9,110.9
C6-N10-C11,127.1